# Enthalpies of homolysis of CC(=O)OCC=Cc1cccc(C(C)C)c1 (calculated, isolated molecules, 298.15 K, ±3 kJ/mol)

bond	radicals formed	enthalpy of homolysis (kJ/mol)
C-O	CC([O])=O + [CH2]C=Cc1cccc(C(C)C)c1	290.2
C-C	C[CH]c1cccc(C=CCOC(C)=O)c1 + [CH3] (methyl radical)	321.3
C-H	CC(=O)O[CH]C=Cc1cccc(C(C)C)c1 + [H] (hydrogen atom)	331.1
C-H	C[C](C)c1cccc(C=CCOC(C)=O)c1 + [H] (hydrogen atom)	363.6
C-C	[CH3] (methyl radical) + CC(C)c1cccc(C=CCO[C]=O)c1	392.3
C-H	[CH2]C(=O)OCC=Cc1cccc(C(C)C)c1 + [H] (hydrogen atom)	412.2
C-O	C[C]=O (acetyl radical) + CC(C)c1cccc(C=CC[O])c1	419.5
C-C	[CH2]OC(C)=O + [CH]=Cc1cccc(C(C)C)c1	419.6
C-C	CC(=O)OCC=Cc1c[c]ccc1 + C[CH]C (isopropyl radical)	421.9
C-H	[CH2]C(C)c1cccc(C=CCOC(C)=O)c1 + [H] (hydrogen atom)	424.8
C-H	CC(=O)OCC=[C]c1cccc(C(C)C)c1 + [H] (hydrogen atom)	438.2
C-H	CC(=O)OC[C]=Cc1cccc(C(C)C)c1 + [H] (hydrogen atom)	459.4
C-H	CC(=O)OCC=Cc1[c]c(C(C)C)ccc1 + [H] (hydrogen atom)	469.3
C-H	CC(=O)OCC=Cc1cc[c]c(C(C)C)c1 + [H] (hydrogen atom)	469.7
C-H	CC(=O)OCC=Cc1c[c]cc(C(C)C)c1 + [H] (hydrogen atom)	470.6
C-H	CC(=O)OCC=Cc1[c]ccc(C(C)C)c1 + [H] (hydrogen atom)	470.9
C-C	[CH]=CCOC(C)=O + CC(C)c1c[c]ccc1	489.5